# Computed enthalpies of isomers of C6H12ClN (gas phase, 298.15 K, ±1.5 kJ/mol)

{"isomer": "C[C@@H]1NCCC[C@H]1Cl", "relative_enthalpy_kj_per_mol": 0.0}
{"isomer": "C[C@@H]1CNC[C@@H](Cl)C1", "relative_enthalpy_kj_per_mol": 6.3}
{"isomer": "ClC[C@@H]1CCCCN1", "relative_enthalpy_kj_per_mol": 10.5}
{"isomer": "Cl[C@@H]1CCCCCN1", "relative_enthalpy_kj_per_mol": 14.5}
{"isomer": "Cl[C@@H]1CCCCNC1", "relative_enthalpy_kj_per_mol": 36.7}
{"isomer": "CN(C)[C@H]1C[C@@H](Cl)C1", "relative_enthalpy_kj_per_mol": 125.4}